## Car of single atoms of C, Cl and Mg, C9Cl8Mg8, computed

Start (Å):
C -7.27 -0.08 -0.07
Mg -2.97 -0.01 0.04
C -0.86 -0.02 -0.04
Cl 1.19 0.09 -0.07
Mg 3.39 -0.01 -0.01
C 5.41 0.07 0.02
Cl 7.10 0.37 0.09
Mg 7.28 2.54 -0.07
C 5.41 2.80 -0.01
Cl 3.46 3.15 -0.01
Mg 2.47 4.97 -0.04
C 0.90 5.68 -0.07
Cl -1.23 5.76 -0.01
Mg -3.00 5.34 0.04
C -4.10 3.37 -0.11
Cl -5.71 2.80 -0.01
Mg -7.14 2.04 0.03
C -2.28 -2.19 0.00
Cl -6.35 -2.11 -0.02
Mg -5.35 -3.98 0.00
C -3.29 -3.90 -0.01
Cl 6.33 -2.07 0.03
Mg 2.43 -2.23 -0.04
C 3.28 -3.83 -0.03
Cl 5.28 -3.83 0.15

Relaxed: C8Cl8Mg7 and CMg
Energy released: 1203 kcal/mol, ±2%

Heated to 2200 K, 1.5 ps at each temperature: C9Cl8Mg8